Computed geometry and vibrations of C1C[C@H]([C@@H]2CO2)N=N1, C5H8N2O (isolated molecules, Å, at the energy minimum)

Frequencies (harmonic, cm-1): 71, 98, 222, 250, 379, 475, 561, 737, 777, 828, 844, 886, 906, 913, 947, 981, 1033, 1053, 1100, 1130, 1162, 1172, 1188, 1239, 1266, 1288, 1316, 1326, 1371, 1436, 1477, 1500, 1537, 1609, 3077, 3080, 3092, 3116, 3130, 3148, 3150, 3210
Zero-point energy: 83.0 kcal/mol
Entropy at 298.15 K (vibrations below 60 cm^-1 counted as 60): 349.4 J/(mol K)
Rotational constants (GHz): 4.396, 1.678, 1.551

16
C1C[C@H]([C@@H]2CO2)N=N1 C5H8N2O
H 2.4285 1.5281 -0.8096
C -0.1110 -0.4944 -0.7585
H 1.9612 0.9804 0.8022
H -0.2667 1.4946 0.1351
H -2.6377 -0.9051 1.6768
C -0.8360 -1.0761 0.4263
C 0.2963 0.9695 -0.6305
O -0.5540 -0.4819 1.6947
H -0.6839 -0.7161 -1.6588
N 1.1816 -1.2438 -0.8728
H -2.1412 0.6520 0.8411
H 0.1666 1.4854 -1.5789
N 2.1588 -0.5376 -0.5995
C 1.7726 0.8548 -0.2633
H -0.8627 -2.1598 0.4444
C -1.8724 -0.3500 1.1512